**Bond strengths, computed (gas phase, 298.15 K, ±0.02 eV)**

**COC1CCN(C)C(=O)C1**

bond: radicals formed; bond dissociation enthalpy (eV)
C-O: [CH3] + CN1CCC([O])CC1=O; 3.676
C-O: C[O] + CN1CC[CH]CC1=O; 3.760
C-H: COC1C[CH]N(C)C(=O)C1 + [H]; 3.965
C-N: COC1CC[N]C(=O)C1 + [CH3]; 3.977
C-H: [CH2]N1CCC(OC)CC1=O + [H]; 4.062
C-H: CO[C]1CCN(C)C(=O)C1 + [H]; 4.140
C-H: [CH2]OC1CCN(C)C(=O)C1 + [H]; 4.155
C-H: COC1[CH]C(=O)N(C)CC1 + [H]; 4.165
C-H: COC1[CH]CN(C)C(=O)C1 + [H]; 4.372

**COC1CCN(C2CC2)C(=O)C1**

C-O: [CH3] + [O]C1CCN(C2CC2)C(=O)C1; 3.657
C-O: C[O] + O=C1C[CH]CCN1C1CC1; 3.742
C-H: COC1C[CH]N(C2CC2)C(=O)C1 + [H]; 3.969
C-H: CO[C]1CCN(C2CC2)C(=O)C1 + [H]; 4.121
C-H: COC1[CH]C(=O)N(C2CC2)CC1 + [H]; 4.130
C-H: [CH2]OC1CCN(C2CC2)C(=O)C1 + [H]; 4.161
C-N: COC1CC[N]C(=O)C1 + [CH]1CC1; 4.345
C-H: COC1[CH]CN(C2CC2)C(=O)C1 + [H]; 4.364
C-H: COC1CCN([C]2CC2)C(=O)C1 + [H]; 4.409
C-H: COC1CCN(C2[CH]C2)C(=O)C1 + [H]; 4.715

**COC1CCN(C=O)C(=O)C1**

C-O: C[O] + O=CN1CC[CH]CC1=O; 3.707
C-O: [CH3] + [O]C1CCN(C=O)C(=O)C1; 3.718
C-H: COC1C[CH]N(C=O)C(=O)C1 + [H]; 4.086
C-H: COC1[CH]C(=O)N(C=O)CC1 + [H]; 4.104
C-H: CO[C]1CCN(C=O)C(=O)C1 + [H]; 4.146
C-H: [CH2]OC1CCN(C=O)C(=O)C1 + [H]; 4.163
C-H: COC1CCN([C]=O)C(=O)C1 + [H]; 4.208
C-N: COC1CC[N]C(=O)C1 + [CH]=O; 4.292
C-H: COC1[CH]CN(C=O)C(=O)C1 + [H]; 4.347